# Reaction enthalpies from bond strengths, calculated (gas phase, 298.15 K, bond dissociation enthalpies in kcal/mol, machine-learned potential, ±0.5 kcal/mol)

CCC1COC(S)C1 + water, O -> CCC1COC(O)C1 + hydrogen sulfide, S: ΔH 0.3 kcal/mol
  broken: C-S in CCC1COC(S)C1 71.3, O-H in water, O 118.6
  formed: C-O in CCC1COC(O)C1 98.7, S-H in hydrogen sulfide, S 90.9